Computed vibrations (isolated molecules, harmonic)

COC(C)=N, C3H7NO:

Harmonic vibrations (cm^-1): 111, 166, 199, 310, 431, 574, 616, 860, 875, 994, 1073, 1084, 1133, 1187, 1227, 1381, 1425, 1483, 1484, 1492, 1496, 1509, 1714, 3059, 3060, 3135, 3139, 3158, 3172, 3533
Zero-point energy: 64.4 kcal/mol
Entropy at 298.15 K (vibrations below 60 cm^-1 counted as 60): 317.8 J/(mol K)
Rotational constants (GHz): 9.807, 4.196, 3.050

COCC(=N)CC(=O)O, C5H9NO3:

Harmonic vibrations (cm^-1): 24, 71, 96, 106, 141, 230, 294, 329, 405, 424, 432, 574, 636, 721, 830, 880, 913, 934, 994, 1009, 1059, 1083, 1177, 1189, 1228, 1240, 1278, 1291, 1300, 1386, 1441, 1462, 1480, 1501, 1503, 1515, 1520, 1723, 1827, 2976, 3008, 3010, 3047, 3072, 3103, 3156, 3279, 3484
Zero-point energy: 92.0 kcal/mol
Entropy at 298.15 K (vibrations below 60 cm^-1 counted as 60): 409.5 J/(mol K)
Rotational constants (GHz): 5.187, 0.687, 0.616

COCC(=N)CC(C)(C)C, C8H17NO:

Harmonic vibrations (cm^-1): 46, 66, 84, 118, 184, 203, 236, 243, 270, 292, 303, 317, 371, 388, 402, 418, 426, 527, 657, 748, 865, 892, 934, 950, 953, 959, 966, 1014, 1052, 1066, 1068, 1107, 1175, 1188, 1195, 1237, 1242, 1272, 1280, 1318, 1334, 1376, 1400, 1405, 1430, 1445, 1477, 1485, 1486, 1492, 1493, 1501, 1502, 1510, 1515, 1520, 1525, 1708, 2970, 3001, 3009, 3018, 3019, 3023, 3031, 3060, 3085, 3094, 3099, 3099, 3102, 3105, 3132, 3146, 3444
Zero-point energy: 153.1 kcal/mol
Entropy at 298.15 K (vibrations below 60 cm^-1 counted as 60): 452.8 J/(mol K)
Rotational constants (GHz): 2.561, 0.652, 0.603